## Conformers of N#CCN(C(=O)O)c1cccs1 (calculated, gas phase, atoms numbered as in the SMILES, hydrogens last, machine-learned potential, ±0.004 eV)

conformer  shape                                                                    energy above the lowest (eV)
1          C2-C3-N4-C5 99°; C3-N4-C5-O6 4°; N4-C5-O7-H15 -179°; C3-N4-C8-C9 80°     0.000
2          C2-C3-N4-C5 97°; C3-N4-C5-O6 178°; N4-C5-O7-H15 179°; C3-N4-C8-C9 8°     0.030
3          C2-C3-N4-C5 79°; C3-N4-C5-O6 -172°; N4-C5-O7-H15 180°; C3-N4-C8-C9 -99°  0.089
4          C2-C3-N4-C5 100°; C3-N4-C5-O6 5°; N4-C5-O7-H15 4°; C3-N4-C8-C9 85°       0.129